## Computed acidities (isolated molecules, 298.15 K, from a machine-learned potential, ±0.02 eV)

### N#CCC1C=CCC1

ion formed        atom  deprotonation enthalpy (eV)
N#C[CH-]C1C=CCC1  C     16.148

### C=CCCC(O)C(O)CCO

ion formed           atom  deprotonation enthalpy (eV)
C=CCCC([O-])C(O)CCO  O     15.129
C=CCCC(O)C([O-])CCO  O     15.477

### CONC(N)=S

ion formed     atom  deprotonation enthalpy (eV)
CO[N-]C(N)=S   N     14.751
CONC([NH-])=S  N     14.946